Geometry (computed, gas phase, Å, at the energy minimum)

CN(CF)[C@@H]1C[C@@H]2[C@@H]1CCN[C@H]2C(F)F, C10H17F3N2:

32
CN(CF)[C@@H]1C[C@@H]2[C@@H]1CCN[C@H]2C(F)F C10H17F3N2
C 1.897 2.298 -0.887
N 1.450 0.973 -1.305
C 2.096 0.549 -2.482
F 3.485 0.358 -2.307
C 1.515 0.030 -0.195
C 0.882 -1.363 -0.509
C -0.454 -0.782 -0.022
C 0.349 0.200 0.820
C -0.501 1.373 1.251
C -1.663 0.735 2.027
N -2.376 -0.280 1.240
C -1.563 -1.410 0.785
C -2.445 -2.307 -0.041
F -3.459 -2.803 0.724
F -1.729 -3.371 -0.489
H 2.938 2.292 -0.547
H 1.270 2.656 -0.076
H 1.807 2.989 -1.723
H 1.707 -0.405 -2.823
H 1.993 1.309 -3.252
H 2.520 0.011 0.239
H 0.934 -1.753 -1.521
H 1.282 -2.107 0.179
H -0.907 -0.224 -0.844
H 0.677 -0.332 1.722
H -0.884 1.912 0.384
H 0.017 2.077 1.904
H -1.253 0.314 2.957
H -2.393 1.494 2.305
H -3.160 -0.624 1.778
H -1.147 -2.015 1.605
H -2.888 -1.797 -0.895

Rotational constants (GHz): 1.023, 0.338, 0.271

CN(CF)[C@@H]1C[C@H]2[C@@H]1CCN[C@@H]2C(F)F, C10H17F3N2:

32
CN(CF)[C@@H]1C[C@H]2[C@@H]1CCN[C@@H]2C(F)F C10H17F3N2
C 2.271 -0.611 -2.261
N 1.675 0.522 -1.569
C 1.969 1.762 -2.155
F 1.429 1.901 -3.457
C 0.267 0.313 -1.309
C -0.490 1.371 -0.487
C -1.310 0.208 0.110
C -0.135 -0.744 -0.246
C 0.868 -0.874 0.897
C 0.165 -1.064 2.228
N -0.683 0.103 2.480
C -1.784 0.276 1.551
C -2.943 -0.689 1.757
F -3.285 -0.733 3.074
F -2.616 -1.962 1.396
H 3.332 -0.423 -2.418
H 2.167 -1.503 -1.645
H 1.802 -0.801 -3.231
H 1.539 2.570 -1.569
H 3.044 1.881 -2.267
H -0.280 0.111 -2.238
H 0.157 1.810 0.272
H -1.025 2.152 -1.022
H -2.158 -0.004 -0.544
H -0.427 -1.724 -0.621
H 1.481 0.025 0.958
H 1.542 -1.710 0.705
H -0.389 -2.009 2.236
H 0.901 -1.105 3.030
H -1.041 0.086 3.425
H -2.215 1.267 1.730
H -3.830 -0.403 1.191

Rotational constants (GHz): 1.423, 0.295, 0.281

CC(=O)CCO[SiH2]c1ccc([N+](=O)[O-])cc1, C10H13NO4Si:

29
CC(=O)CCO[SiH2]c1ccc([N+](=O)[O-])cc1 C10H13NO4Si
C 0.087 1.618 -1.647
C -1.179 1.446 -0.857
O -1.371 2.025 0.192
C -2.219 0.506 -1.433
C -3.244 0.048 -0.416
O -2.733 -0.979 0.419
Si -1.750 -0.841 1.717
C 0.046 -0.733 1.199
C 0.590 -1.712 0.356
C 1.916 -1.657 -0.056
C 2.698 -0.604 0.395
N 4.100 -0.531 -0.039
O 4.770 0.407 0.367
O 4.510 -1.411 -0.782
C 2.205 0.384 1.232
C 0.874 0.311 1.626
H 0.678 0.705 -1.547
H 0.657 2.460 -1.266
H -0.133 1.750 -2.706
H -1.729 -0.354 -1.895
H -2.717 1.050 -2.242
H -3.568 0.898 0.186
H -4.109 -0.371 -0.926
H -2.071 0.334 2.547
H -1.943 -2.095 2.463
H -0.029 -2.530 0.010
H 2.346 -2.404 -0.705
H 2.852 1.186 1.551
H 0.470 1.092 2.255

Rotational constants (GHz): 0.905, 0.282, 0.257

CC(=O)C=C=C[S@@](C)=O, C6H8O2S:

17
CC(=O)C=C=C[S@@](C)=O C6H8O2S
C 0.060 0.873 2.583
C -0.363 1.964 1.640
O -0.417 3.131 1.964
C -0.693 1.579 0.237
C -0.773 0.331 -0.154
C -0.736 -0.924 -0.500
S 0.860 -1.655 -0.892
C 0.567 -1.801 -2.660
O 1.888 -0.613 -0.714
H 0.970 0.405 2.207
H -0.706 0.100 2.641
H 0.235 1.299 3.566
H -0.868 2.395 -0.452
H -1.590 -1.589 -0.484
H 0.414 -0.802 -3.062
H -0.302 -2.435 -2.832
H 1.457 -2.257 -3.088

Rotational constants (GHz): 3.430, 0.652, 0.623

C=C(C)/C=C/C=N/[S@@](C)=O, C7H11NOS:

21
C=C(C)/C=C/C=N/[S@@](C)=O C7H11NOS
C -2.256 0.673 2.966
C -1.073 0.361 2.415
C 0.073 -0.159 3.231
C -0.891 0.529 0.980
C 0.239 0.252 0.303
C 0.311 0.443 -1.131
N 1.376 0.150 -1.784
S 1.293 0.480 -3.452
C 1.609 -1.223 -3.914
O -0.091 0.772 -3.868
H -3.070 1.047 2.362
H -2.428 0.562 4.027
H 0.940 0.497 3.146
H -0.205 -0.229 4.280
H 0.378 -1.147 2.887
H -1.744 0.907 0.426
H 1.124 -0.128 0.795
H -0.570 0.830 -1.647
H 1.626 -1.257 -5.001
H 0.795 -1.829 -3.522
H 2.565 -1.531 -3.500

Rotational constants (GHz): 3.551, 0.379, 0.356

C=C(C)/C=C/C=N\[S@@](C)=O, C7H11NOS:

21
C=C(C)/C=C/C=N\[S@@](C)=O C7H11NOS
C 1.875 3.260 0.187
C 0.958 2.327 -0.113
C -0.388 2.682 -0.670
C 1.272 0.923 0.108
C 0.430 -0.100 -0.138
C 0.876 -1.460 0.116
N 0.266 -2.580 -0.041
S -1.273 -2.719 -0.705
C -1.862 -3.770 0.623
O -2.099 -1.498 -0.634
H 2.840 2.985 0.590
H 1.676 4.312 0.038
H -1.186 2.331 -0.015
H -0.542 2.211 -1.642
H -0.483 3.758 -0.788
H 2.261 0.705 0.501
H -0.568 0.057 -0.517
H 1.895 -1.548 0.494
H -2.888 -4.030 0.375
H -1.825 -3.192 1.544
H -1.237 -4.656 0.687

Rotational constants (GHz): 3.006, 0.476, 0.427